Conformers, calculated (isolated molecules, atoms numbered as in the SMILES, hydrogens last, from a machine-learned potential, ±0.1 kcal/mol):

**O=C(O)[C@H]1CC[C@@H](Cl)CC1**

conformer	shape	ΔE (kcal/mol)
1	O1-C2-O3-H11 0°; O1-C2-C4-C5 -8°; C2 on C4 equatorial; Cl8 on C7 axial	0.00
2	O1-C2-O3-H11 0°; O1-C2-C4-C5 9°; C2 on C4 axial; Cl8 on C7 equatorial	0.11
3	O1-C2-O3-H11 -180°; O1-C2-C4-C5 118°; C2 on C4 equatorial; Cl8 on C7 axial	5.26
4	O1-C2-O3-H11 179°; O1-C2-C4-C5 -15°; C2 on C4 equatorial; Cl8 on C7 axial	5.30
5	O1-C2-O3-H11 -1°; O1-C2-C4-C5 -25°	6.04

**COc1ccc([C@@H]2CCC=C2S)cc1**

conformer	shape	ΔE (kcal/mol)
1	C1-O2-C3-C4 1°; C5-C6-C7-C8 -113°; C10-C11-S12-H26 -154°	0.00
2	C1-O2-C3-C4 180°; C5-C6-C7-C8 -112°; C10-C11-S12-H26 -154°	0.12
3	C1-O2-C3-C4 1°; C5-C6-C7-C8 -115°; C10-C11-S12-H26 -150°	1.00
4	C1-O2-C3-C4 179°; C5-C6-C7-C8 -112°; C10-C11-S12-H26 -150°	1.12
5	C1-O2-C3-C4 180°; C5-C6-C7-C8 67°; C10-C11-S12-H26 9°	1.40

**C=C[C@@H](CN)OC(=O)CS**

conformer	shape	ΔE (kcal/mol)
1	C1-C2-C3-C4 111°; C2-C3-C4-N5 -67°; C3-C4-N5-H17 53°; C2-C3-O6-C7 153°; C3-O6-C7-O8 2°	0.00
2	C1-C2-C3-C4 -115°; C2-C3-C4-N5 62°; C3-C4-N5-H17 -55°; C2-C3-O6-C7 155°; C3-O6-C7-O8 -1°	0.04
3	C1-C2-C3-C4 118°; C2-C3-C4-N5 176°; C3-C4-N5-H17 -65°; C2-C3-O6-C7 133°; C3-O6-C7-O8 5°	0.17
4	C1-C2-C3-C4 113°; C2-C3-C4-N5 172°; C3-C4-N5-H17 -180°; C2-C3-O6-C7 146°; C3-O6-C7-O8 -10°	0.20
5	C1-C2-C3-C4 -122°; C2-C3-C4-N5 177°; C3-C4-N5-H17 -178°; C2-C3-O6-C7 144°; C3-O6-C7-O8 -10°	0.25

**C[C@@H](F)CN**

conformer	shape	ΔE (kcal/mol)
1	C1-C2-C4-N5 178°; C2-C4-N5-H12 179°	0.00
2	C1-C2-C4-N5 -178°; C2-C4-N5-H12 55°	0.06
3	C1-C2-C4-N5 -57°; C2-C4-N5-H12 178°	0.50
4	C1-C2-C4-N5 -60°; C2-C4-N5-H12 -55°	0.57
5	C1-C2-C4-N5 67°; C2-C4-N5-H12 58°	1.42